Bond lengths and angles (calculated, gas phase, atoms numbered as in the SMILES, hydrogens last):

C/N=C(/CF)COC(F)(F)F

bond	length (Å)
C1-N2	1.450
N2=C3	1.269
C3-C4	1.500
C4-F5	1.391
C3-C6	1.512
C6-O7	1.441
O7-C8	1.340
C8-F9	1.337
C8-F10	1.319
C8-F11	1.339
C1-H12	1.091
C1-H13	1.089
C1-H14	1.087
C4-H15	1.091
C4-H16	1.086
C6-H17	1.089
C6-H18	1.087

angle	value (degrees)
C1-N2-C3	120.4
N2-C3-C4	117.7
N2-C3-C6	126.1
C4-C3-C6	116.1
C3-C4-F5	109.5
C3-C6-O7	106.6
C6-O7-C8	114.5
O7-C8-F9	112.6
O7-C8-F10	108.3
O7-C8-F11	112.3
F9-C8-F10	108.5
F9-C8-F11	106.6
F10-C8-F11	108.4

C/N=C(\CF)COC(F)(F)F

bond	length (Å)
C1-N2	1.458
N2=C3	1.270
C3-C4	1.508
C4-F5	1.382
C3-C6	1.500
C6-O7	1.440
O7-C8	1.338
C8-F9	1.320
C8-F10	1.338
C8-F11	1.336
C1-H12	1.091
C1-H13	1.085
C1-H14	1.092
C4-H15	1.091
C4-H16	1.088
C6-H17	1.089
C6-H18	1.086

angle	value (degrees)
C1-N2-C3	118.6
N2-C3-C4	125.5
N2-C3-C6	117.9
C4-C3-C6	116.5
C3-C4-F5	110.0
C3-C6-O7	106.0
C6-O7-C8	114.9
O7-C8-F9	108.3
O7-C8-F10	112.4
O7-C8-F11	112.7
F9-C8-F10	108.4
F9-C8-F11	108.4
F10-C8-F11	106.5

C/N=C(\CF)C[SiH3]

bond	length (Å)
C1-N2	1.457
N2=C3	1.274
C3-C4	1.512
C4-F5	1.382
C3-C6	1.495
C6-Si7	1.882
C1-H8	1.094
C1-H9	1.093
C1-H10	1.086
C4-H11	1.091
C4-H12	1.090
C6-H13	1.089
C6-H14	1.089
Si7-H15	1.476
Si7-H16	1.474
Si7-H17	1.476

angle	value (degrees)
C1-N2-C3	117.9
N2-C3-C4	122.2
N2-C3-C6	119.9
C4-C3-C6	117.8
C3-C4-F5	111.7
C3-C6-Si7	111.4